# Computed bond lengths and angles of CN[C@]12CC[C@H]1[C@H]([Si](C)(C)CCS[C@@H]1CCCS[C@H]3O[C@@H]13)[C@@H](N)C2 (gas phase, atoms numbered as in the SMILES, hydrogens last)

bond	length (Å)
C1-N2	1.457
N2-C3	1.458
C3-C4	1.561
C4-C5	1.545
C5-C6	1.551
C6-C7	1.539
C7-Si8	1.884
Si8-C9	1.874
Si8-C10	1.870
Si8-C11	1.880
C11-C12	1.522
C12-S13	1.817
S13-C14	1.811
C14-C15	1.525
C15-C16	1.531
C16-C17	1.527
C17-S18	1.823
S18-C19	1.777
C19-O20	1.433
O20-C21	1.431
C7-C22	1.542
C22-N23	1.470
C22-C24	1.531
C6-C3	1.561
C21-C14	1.502
C24-C3	1.527
C21-C19	1.470

angle	value (degrees)
C1-N2-C3	115.6
N2-C3-C4	119.0
N2-C3-C6	116.1
N2-C3-C24	109.7
C4-C3-C6	89.6
C4-C3-C24	114.6
C6-C3-C24	106.1
C3-C4-C5	90.0
C4-C5-C6	90.5
C5-C6-C7	116.9
C5-C6-C3	89.8
C7-C6-C3	106.8
C6-C7-Si8	112.7
C6-C7-C22	105.7